Deprotonation enthalpies of C#Cc1ccc(C#N)s1 (calculated, isolated molecules, 298.15 K, ±0.5 kcal/mol)

| ion formed | atom | deprotonation enthalpy (kcal/mol) |
| --- | --- | --- |
| [C-]#Cc1ccc(C#N)s1 | C | 356.0 |